## Bond lengths and angles (calculated, isolated molecules, atoms numbered as in the SMILES, hydrogens last)

### OCCc1ccc(OC(F)(F)F)c2c1CCCC2

bond: length (Å)
O1-C2: 1.415
C2-C3: 1.528
C3-C4: 1.506
C4:C5: 1.393
C5:C6: 1.389
C6:C7: 1.379
C7-O8: 1.405
O8-C9: 1.344
C9-F10: 1.335
C9-F11: 1.335
C9-F12: 1.321
C7:C13: 1.394
C13:C14: 1.401
C14-C15: 1.514
C15-C16: 1.522
C16-C17: 1.519
C17-C18: 1.520
C14:C4: 1.408
C18-C13: 1.509

angle: value (degrees)
O1-C2-C3: 112.3
C2-C3-C4: 111.8
C3-C4-C5: 118.6
C3-C4-C14: 121.7
C5-C4-C14: 119.7
C4-C5-C6: 121.1
C5-C6-C7: 118.2
C6-C7-O8: 119.1
C6-C7-C13: 123.0
O8-C7-C13: 117.7
C7-O8-C9: 116.2
O8-C9-F10: 112.8
O8-C9-F11: 112.6
O8-C9-F12: 107.9

### CC(C)[C@@H]1C[C@H](CN)C(=O)O1

bond: length (Å)
C1-C2: 1.524
C2-C3: 1.523
C2-C4: 1.515
C4-C5: 1.525
C5-C6: 1.521
C6-C7: 1.518
C7-N8: 1.457
C6-C9: 1.517
C9=O10: 1.200
C9-O11: 1.352
O11-C4: 1.447

angle: value (degrees)
C1-C2-C3: 111.0
C1-C2-C4: 109.7
C3-C2-C4: 111.0
C2-C4-C5: 116.1
C2-C4-O11: 109.1
C5-C4-O11: 104.3
C4-C5-C6: 102.5
C5-C6-C7: 116.3
C5-C6-C9: 101.9
C7-C6-C9: 112.5
C6-C7-N8: 110.0
C6-C9-O10: 128.1
C6-C9-O11: 109.7
O10-C9-O11: 122.1

### CS[C@@]12CCC[C@@H](P(C)C)C[C@H]1[C@@H](F)CC2

bond: length (Å)
C1-S2: 1.802
S2-C3: 1.832
C3-C4: 1.527
C4-C5: 1.532
C5-C6: 1.535
C6-C7: 1.534
C7-P8: 1.857
P8-C9: 1.841
P8-C10: 1.840
C7-C11: 1.533
C11-C12: 1.519
C12-C13: 1.527
C13-F14: 1.394
C13-C15: 1.532
C15-C16: 1.534
C12-C3: 1.543
C16-C3: 1.536

angle: value (degrees)
C1-S2-C3: 100.7
S2-C3-C4: 112.7
S2-C3-C12: 109.7
S2-C3-C16: 109.9
C4-C3-C12: 111.8
C4-C3-C16: 112.2
C12-C3-C16: 99.8
C3-C4-C5: 118.0
C4-C5-C6: 118.5
C5-C6-C7: 116.9
C6-C7-P8: 108.7
C6-C7-C11: 111.3
P8-C7-C11: 110.0
C7-P8-C9: 99.1

### CS[C@@]12CCC[C@@H](P(C)C)C[C@H]1[C@H](F)CC2

bond: length (Å)
C1-S2: 1.800
S2-C3: 1.841
C3-C4: 1.524
C4-C5: 1.527
C5-C6: 1.533
C6-C7: 1.538
C7-P8: 1.855
P8-C9: 1.840
P8-C10: 1.839
C7-C11: 1.536
C11-C12: 1.525
C12-C13: 1.527
C13-F14: 1.397
C13-C15: 1.533
C15-C16: 1.533
C12-C3: 1.542
C16-C3: 1.533

angle: value (degrees)
C1-S2-C3: 102.0
S2-C3-C4: 110.7
S2-C3-C12: 106.5
S2-C3-C16: 110.8
C4-C3-C12: 114.3
C4-C3-C16: 113.3
C12-C3-C16: 100.7
C3-C4-C5: 115.6
C4-C5-C6: 113.2
C5-C6-C7: 115.9
C6-C7-P8: 109.7
C6-C7-C11: 114.7
P8-C7-C11: 109.2
C7-P8-C9: 99.8

### CS[C@@]12CCC[C@H](P(C)C)C[C@@H]1[C@@H](F)CC2

bond: length (Å)
C1-S2: 1.799
S2-C3: 1.830
C3-C4: 1.532
C4-C5: 1.526
C5-C6: 1.526
C6-C7: 1.529
C7-P8: 1.856
P8-C9: 1.840
P8-C10: 1.840
C7-C11: 1.535
C11-C12: 1.522
C12-C13: 1.528
C13-F14: 1.389
C13-C15: 1.511
C15-C16: 1.523
C12-C3: 1.562
C16-C3: 1.548

angle: value (degrees)
C1-S2-C3: 102.4
S2-C3-C4: 112.1
S2-C3-C12: 104.2
S2-C3-C16: 109.8
C4-C3-C12: 116.0
C4-C3-C16: 109.8
C12-C3-C16: 104.4
C3-C4-C5: 117.7
C4-C5-C6: 115.6
C5-C6-C7: 114.8
C6-C7-P8: 110.4
C6-C7-C11: 111.7
P8-C7-C11: 109.4
C7-P8-C9: 100.1